Electron affinities of radicals (computed, isolated molecules, 298.15 K, machine-learned potential, ±0.4 kcal/mol)

radical: anion | electron affinity (kcal/mol)
- [CH2]C(=O)OC: [CH2-]C(=O)OC | 38.5
- CSCS[CH]S(C)(=O)=O: CSCS[CH-]S(C)(=O)=O | 57.2
- [CH2]S(=O)(=O)CSCSC: [CH2-]S(=O)(=O)CSCSC | 57.1
- O=C[CH]CC(=O)F: O=C[CH-]CC(=O)F | 52.3
- O=CC[CH]C(=O)F: O=CC[CH-]C(=O)F | 58.7